**Enthalpies of homolysis (calculated, isolated molecules, 298.15 K, ±2 kJ/mol)**

**O=C1CC(c2ccco2)N1**

bond: radicals formed; enthalpy of homolysis (kJ/mol)
C-C: O=C1C[CH]N1 + [c]1ccco1; 463
C-H: O=C1[CH]C(c2ccco2)N1 + [H]; 425
C-H: O=C1C[C](c2ccco2)N1 + [H]; 356
C-H: O=C1CC(c2[c]cco2)N1 + [H]; 503
C-H: O=C1CC(c2c[c]co2)N1 + [H]; 502
C-H: O=C1CC(c2cc[c]o2)N1 + [H]; 502
N-H: O=C1CC(c2ccco2)[N]1 + [H]; 458

**O=C1CC(c2cccs2)N1**

C-C: O=C1C[CH]N1 + [c]1cccs1; 449
C-H: O=C1[CH]C(c2cccs2)N1 + [H]; 424
C-H: O=C1C[C](c2cccs2)N1 + [H]; 353
C-H: O=C1CC(c2[c]ccs2)N1 + [H]; 484
C-H: O=C1CC(c2c[c]cs2)N1 + [H]; 483
C-H: O=C1CC(c2cc[c]s2)N1 + [H]; 492
N-H: O=C1CC(c2cccs2)[N]1 + [H]; 459

**O=C1CC(c2ccncc2)N1**

C-C: O=C1C[CH]N1 + [c]1ccncc1; 425
C-H: O=C1[CH]C(c2ccncc2)N1 + [H]; 424
C-H: O=C1C[C](c2ccncc2)N1 + [H]; 357
C-H: O=C1CC(c2[c]cncc2)N1 + [H]; 474
C-H: O=C1CC(c2c[c]ncc2)N1 + [H]; 450
N-H: O=C1CC(c2ccncc2)[N]1 + [H]; 459